**Bonds broken and formed, calculated (gas phase, 298.15 K, bond dissociation enthalpies in kJ/mol, ±2 kJ/mol)**

CC(CC(=O)O)c1ccccc1 + [H][H] → O=CO + CC(C)c1ccccc1; broken C-C in CC(CC(=O)O)c1ccccc1 390, H-H in [H][H] 435; formed C-H in O=CO 412, C-H in CC(C)c1ccccc1 425; ΔH 825 - 837 = -12 kJ/mol